**Computed bond lengths and angles (isolated molecules, atoms numbered as in the SMILES, hydrogens last)**

OCC[C@@H]1CCSN1:

| bond | length (Å) |
| --- | --- |
| O1-C2 | 1.413 |
| C2-C3 | 1.521 |
| C3-C4 | 1.519 |
| C4-C5 | 1.531 |
| C5-C6 | 1.531 |
| C6-S7 | 1.836 |
| S7-N8 | 1.722 |
| N8-C4 | 1.472 |

| angle | value (degrees) |
| --- | --- |
| O1-C2-C3 | 113.1 |
| C2-C3-C4 | 113.1 |
| C3-C4-C5 | 114.3 |
| C3-C4-N8 | 111.1 |
| C5-C4-N8 | 106.2 |
| C4-C5-C6 | 107.5 |
| C5-C6-S7 | 105.0 |
| C6-S7-N8 | 95.2 |
| S7-N8-C4 | 106.3 |

OCC[C@@H]1CCc2[nH]cnc2[C@@H]2CCN[C@@H]12:

| bond | length (Å) |
| --- | --- |
| O1-C2 | 1.409 |
| C2-C3 | 1.525 |
| C3-C4 | 1.535 |
| C4-C5 | 1.537 |
| C5-C6 | 1.533 |
| C6-C7 | 1.492 |
| C7:N8 | 1.377 |
| N8:C9 | 1.360 |
| C9:N10 | 1.310 |
| N10:C11 | 1.381 |
| C11-C12 | 1.494 |
| C12-C13 | 1.543 |
| C13-C14 | 1.542 |
| C14-N15 | 1.471 |
| N15-C16 | 1.470 |
| C16-C4 | 1.531 |
| C11:C7 | 1.370 |
| C16-C12 | 1.543 |

| angle | value (degrees) |
| --- | --- |
| O1-C2-C3 | 114.3 |
| C2-C3-C4 | 117.2 |
| C3-C4-C5 | 109.7 |
| C3-C4-C16 | 113.4 |
| C5-C4-C16 | 112.7 |
| C4-C5-C6 | 115.7 |
| C5-C6-C7 | 111.4 |
| C6-C7-N8 | 123.8 |
| C6-C7-C11 | 131.1 |
| N8-C7-C11 | 105.0 |
| C7-N8-C9 | 107.5 |
| N8-C9-N10 | 111.7 |
| C9-N10-C11 | 105.4 |
| N10-C11-C12 | 123.4 |

OCC[C@@H]1CCc2[nH]cnc2[C@H]2CCN[C@H]12:

| bond | length (Å) |
| --- | --- |
| O1-C2 | 1.413 |
| C2-C3 | 1.525 |
| C3-C4 | 1.539 |
| C4-C5 | 1.534 |
| C5-C6 | 1.532 |
| C6-C7 | 1.494 |
| C7:N8 | 1.378 |
| N8:C9 | 1.360 |
| C9:N10 | 1.310 |
| N10:C11 | 1.380 |
| C11-C12 | 1.495 |
| C12-C13 | 1.547 |
| C13-C14 | 1.532 |
| C14-N15 | 1.468 |
| N15-C16 | 1.466 |
| C16-C4 | 1.535 |
| C11:C7 | 1.371 |
| C16-C12 | 1.541 |

| angle | value (degrees) |
| --- | --- |
| O1-C2-C3 | 113.6 |
| C2-C3-C4 | 118.1 |
| C3-C4-C5 | 110.3 |
| C3-C4-C16 | 115.9 |
| C5-C4-C16 | 112.1 |
| C4-C5-C6 | 115.6 |
| C5-C6-C7 | 112.2 |
| C6-C7-N8 | 123.8 |
| C6-C7-C11 | 131.3 |
| N8-C7-C11 | 104.9 |
| C7-N8-C9 | 107.5 |
| N8-C9-N10 | 111.7 |
| C9-N10-C11 | 105.4 |
| N10-C11-C12 | 123.4 |